Electron affinities of radicals (calculated, gas phase, 298.15 K, ±2 kJ/mol)

radical: anion; electron affinity (kJ/mol)
[CH2]C(=O)Oc1nccc(N)n1: [CH2-]C(=O)Oc1nccc(N)n1; 206.9
CC(=O)Oc1nccc([NH])n1: CC(=O)Oc1nccc([NH-])n1; 296.1